Bond strengths of C=CC(OC#N)S(C)=O (calculated, gas phase, 298.15 K, some bonds left out, ±2 kJ/mol)

bond	radicals formed	bond dissociation enthalpy (kJ/mol)
C-S	C=C[CH]OC#N + C[S]=O	149.4
C-O	C=C[CH]S(C)=O + N#C[O]	197.9
C-S	C=CC(OC#N)[S]=O + [CH3] (methyl radical)	233.2
C-H	C=C[C](OC#N)S(C)=O + [H] (hydrogen atom)	360.4
C-H	[CH2]S(=O)C(C=C)OC#N + [H] (hydrogen atom)	423.8
C-C	[CH]=C (vinyl radical) + CS(=O)[CH]OC#N	428.6
C-H	C=[C]C(OC#N)S(C)=O + [H] (hydrogen atom)	454.5
C-H	[CH]=CC(OC#N)S(C)=O + [H] (hydrogen atom)	470.4